Reaction enthalpies from bond strengths, calculated (isolated molecules, 298.15 K, bond dissociation enthalpies in kJ/mol, from a machine-learned potential, ±2 kJ/mol):

OC1CC(C2CC2)CO1 + chlorine (ClCl) -> OC1CC(C2CC2Cl)CO1 + hydrogen chloride (Cl): ΔH -118 kJ/mol
  broken: C-H in OC1CC(C2CC2)CO1 456, Cl-Cl in chlorine (ClCl) 242
  formed: C-Cl in OC1CC(C2CC2Cl)CO1 385, H-Cl in hydrogen chloride (Cl) 431

COc1nccnn1 + methane (C) -> ethane (CC) + Oc1nccnn1: ΔH -37 kJ/mol
  broken: C-O in COc1nccnn1 299, C-H in methane (C) 438
  formed: C-C in ethane (CC) 377, O-H in Oc1nccnn1 397